Computed conformers (isolated molecules, atoms numbered as in the SMILES, hydrogens last, ±0.4 kJ/mol):

**C=C/C(=N/OCOc1cc[nH]c1)c1[nH]nnc1OC(F)(F)F**

{"conformer": "1", "shape": "C1-C2-C3-N4 -31°; C3-N4-O5-C6 154°; N4-O5-C6-O7 -77°; O5-C6-O7-C8 -52°; C6-O7-C8-C9 -47°", "delta_e_kj_per_mol": 0.00}
{"conformer": "2", "shape": "C1-C2-C3-N4 -32°; C3-N4-O5-C6 154°; N4-O5-C6-O7 -78°; O5-C6-O7-C8 -52°; C6-O7-C8-C9 -45°", "delta_e_kj_per_mol": 0.03}
{"conformer": "3", "shape": "C1-C2-C3-N4 -160°; C3-N4-O5-C6 143°; N4-O5-C6-O7 -74°; O5-C6-O7-C8 -55°; C6-O7-C8-C9 -61°", "delta_e_kj_per_mol": 4.87}
{"conformer": "4", "shape": "C1-C2-C3-N4 -165°; C3-N4-O5-C6 139°; N4-O5-C6-O7 -67°; O5-C6-O7-C8 -51°; C6-O7-C8-C9 -43°", "delta_e_kj_per_mol": 7.91}
{"conformer": "5", "shape": "C1-C2-C3-N4 -32°; C3-N4-O5-C6 159°; N4-O5-C6-O7 -171°; O5-C6-O7-C8 59°; C6-O7-C8-C9 58°", "delta_e_kj_per_mol": 10.01}

**C=C/C(=N/c1ccc(O)c(CCO)c1)c1nnn[nH]1**

{"conformer": "1", "shape": "C1-C2-C3-N4 -1°; C3-N4-C5-C6 106°; C7-C8-O9-H25 -148°; C8-C10-C11-C12 -79°; C10-C11-C12-O13 70°; hydrogen bond O9-H···O13 1.82 Å", "delta_e_kj_per_mol": 0.00}
{"conformer": "2", "shape": "C1-C2-C3-N4 -176°; C3-N4-C5-C6 -113°; C7-C8-O9-H25 -150°; C8-C10-C11-C12 -77°; C10-C11-C12-O13 72°; hydrogen bond O9-H···O13 1.80 Å", "delta_e_kj_per_mol": 1.32}
{"conformer": "3", "shape": "C1-C2-C3-N4 0°; C3-N4-C5-C6 99°; C7-C8-O9-H25 151°; C8-C10-C11-C12 71°; C10-C11-C12-O13 -74°; hydrogen bond O9-H···O13 1.78 Å", "delta_e_kj_per_mol": 7.13}
{"conformer": "4", "shape": "C1-C2-C3-N4 0°; C3-N4-C5-C6 -95°; C7-C8-O9-H25 -150°; C8-C10-C11-C12 -72°; C10-C11-C12-O13 74°; hydrogen bond O9-H···O13 1.78 Å", "delta_e_kj_per_mol": 7.15}
{"conformer": "5", "shape": "C1-C2-C3-N4 14°; C3-N4-C5-C6 -107°; C7-C8-O9-H25 2°; C8-C10-C11-C12 149°; C10-C11-C12-O13 -52°; hydrogen bond N19-H···O13 2.00 Å", "delta_e_kj_per_mol": 12.39}

**C=C/C(=N\c1ccc(P(C)C)nc1)c1cnc(SC(=O)OC)nn1**

{"conformer": "1", "shape": "C1-C2-C3-N4 164°; C3-N4-C5-C6 -64°; C7-C8-P9-C10 -131°; C2-C3-C14-C15 151°; N16-C17-S18-C19 -131°", "delta_e_kj_per_mol": 0.00}
{"conformer": "2", "shape": "C1-C2-C3-N4 -35°; C3-N4-C5-C6 -65°; C7-C8-P9-C10 132°; C2-C3-C14-C15 180°; N16-C17-S18-C19 127°", "delta_e_kj_per_mol": 3.54}
{"conformer": "3", "shape": "C1-C2-C3-N4 -163°; C3-N4-C5-C6 -125°; C7-C8-P9-C10 133°; C2-C3-C14-C15 -152°; N16-C17-S18-C19 -133°", "delta_e_kj_per_mol": 4.04}
{"conformer": "4", "shape": "C1-C2-C3-N4 -37°; C3-N4-C5-C6 -63°; C7-C8-P9-C10 61°; C2-C3-C14-C15 178°; N16-C17-S18-C19 -53°", "delta_e_kj_per_mol": 4.31}
{"conformer": "5", "shape": "C1-C2-C3-N4 168°; C3-N4-C5-C6 -87°; C7-C8-P9-C10 178°; C2-C3-C14-C15 150°; N16-C17-S18-C19 48°", "delta_e_kj_per_mol": 8.84}

**C=C/C(=N/c1ccc(S(N)(=O)=O)c(SCCl)n1)[C@]12CCCC[C@H]1N2**

{"conformer": "1", "shape": "C1-C2-C3-N4 7°; C3-N4-C5-C6 -120°; C7-C8-S9-N10 -113°; C8-S9-N10-H30 68°; C8-C13-S14-C15 -153°", "delta_e_kj_per_mol": 0.00}
{"conformer": "2", "shape": "C1-C2-C3-N4 -174°; C3-N4-C5-C6 -117°; C7-C8-S9-N10 -108°; C8-S9-N10-H30 123°; C8-C13-S14-C15 -161°", "delta_e_kj_per_mol": 8.59}
{"conformer": "3", "shape": "C1-C2-C3-N4 -177°; C3-N4-C5-C6 -84°; C7-C8-S9-N10 -19°; C8-S9-N10-H30 -109°; C8-C13-S14-C15 169°", "delta_e_kj_per_mol": 13.59}
{"conformer": "4", "shape": "C1-C2-C3-N4 -5°; C3-N4-C5-C6 93°; C7-C8-S9-N10 110°; C8-S9-N10-H30 118°; C8-C13-S14-C15 173°; hydrogen bond N24-H···N17 2.27 Å", "delta_e_kj_per_mol": 13.73}
{"conformer": "5", "shape": "C1-C2-C3-N4 8°; C3-N4-C5-C6 -77°; C7-C8-S9-N10 -111°; C8-S9-N10-H30 126°; C8-C13-S14-C15 -157°", "delta_e_kj_per_mol": 14.29}

**C=C/C(=N/c1ccc(S(N)(=O)=O)c(SCCl)n1)[C@]12CCCC[C@@H]1N2**

{"conformer": "1", "shape": "C1-C2-C3-N4 -26°; C3-N4-C5-C6 -124°; C7-C8-S9-N10 -110°; C8-S9-N10-H30 -106°; C8-C13-S14-C15 -160°; C3 on C18 axial; N24 on C18 equatorial; N24 on C23 equatorial; hydrogen bond N24-H···N17 1.92 Å", "delta_e_kj_per_mol": 0.00}
{"conformer": "2", "shape": "C1-C2-C3-N4 -21°; C3-N4-C5-C6 -125°; C7-C8-S9-N10 -21°; C8-S9-N10-H30 127°; C8-C13-S14-C15 161°", "delta_e_kj_per_mol": 4.25}
{"conformer": "3", "shape": "C1-C2-C3-N4 22°; C3-N4-C5-C6 -70°; C7-C8-S9-N10 -118°; C8-S9-N10-H30 134°; C8-C13-S14-C15 84°; C3 on C18 axial; N24 on C18 equatorial; N24 on C23 equatorial", "delta_e_kj_per_mol": 5.17}
{"conformer": "4", "shape": "C1-C2-C3-N4 -159°; C3-N4-C5-C6 -76°; C7-C8-S9-N10 28°; C8-S9-N10-H30 105°; C8-C13-S14-C15 -167°; C3 on C18 axial; N24 on C18 equatorial; N24 on C23 equatorial", "delta_e_kj_per_mol": 17.36}
{"conformer": "5", "shape": "C1-C2-C3-N4 -49°; C3-N4-C5-C6 -68°; C7-C8-S9-N10 -33°; C8-S9-N10-H30 131°; C8-C13-S14-C15 167°; C3 on C18 axial; N24 on C18 equatorial; N24 on C23 equatorial", "delta_e_kj_per_mol": 20.23}

**C=C/C(=N\c1ccc(S(N)(=O)=O)c(SCCl)n1)[C@]12CCCC[C@H]1N2**

{"conformer": "1", "shape": "C1-C2-C3-N4 -155°; C3-N4-C5-C6 122°; C7-C8-S9-N10 -111°; C8-S9-N10-H30 -104°; C8-C13-S14-C15 -159°; hydrogen bond N24-H···N4 2.19 Å", "delta_e_kj_per_mol": 0.00}
{"conformer": "2", "shape": "C1-C2-C3-N4 -53°; C3-N4-C5-C6 -88°; C7-C8-S9-N10 -110°; C8-S9-N10-H30 113°; C8-C13-S14-C15 -173°; hydrogen bond N24-H···N4 2.17 Å", "delta_e_kj_per_mol": 11.64}
{"conformer": "3", "shape": "C1-C2-C3-N4 -49°; C3-N4-C5-C6 -83°; C7-C8-S9-N10 -111°; C8-S9-N10-H30 124°; C8-C13-S14-C15 -159°; hydrogen bond N24-H···N4 2.17 Å", "delta_e_kj_per_mol": 12.53}
{"conformer": "4", "shape": "C1-C2-C3-N4 169°; C3-N4-C5-C6 -121°; C7-C8-S9-N10 -110°; C8-S9-N10-H30 114°; C8-C13-S14-C15 -173°", "delta_e_kj_per_mol": 14.22}